**Computed effects of one substituent (gas phase, 298.15 K, machine-learned potential, ±0.03 eV)**

**Bond dissociation enthalpy**

substituent: molecule, product, bond dissociation enthalpy (eV)
bromo: N#CN1CCC(Br)C1, N#CN1C[CH]C(Br)C1 + [H], 4.181
methylsulfonyl: CS(=O)(=O)C1CCN(C#N)C1, CS(=O)(=O)C1[CH]CN(C#N)C1 + [H], 4.200
tert-butyl: CC(C)(C)C1CCN(C#N)C1, CC(C)(C)C1[CH]CN(C#N)C1 + [H], 4.241
H: N#CN1CCCC1, N#CN1C[CH]CC1 + [H], 4.257
amino: N#CN1CCC(N)C1, N#CN1C[CH]C(N)C1 + [H], 4.261
hydroxymethyl: N#CN1CCC(CO)C1, N#CN1C[CH]C(CO)C1 + [H], 4.264
acetyl: CC(=O)C1CCN(C#N)C1, CC(=O)C1[CH]CN(C#N)C1 + [H], 4.278
aminomethyl: N#CN1CCC(CN)C1, N#CN1C[CH]C(CN)C1 + [H], 4.279
ethyl: CCC1CCN(C#N)C1, CCC1[CH]CN(C#N)C1 + [H], 4.279
chloro: N#CN1CCC(Cl)C1, N#CN1C[CH]C(Cl)C1 + [H], 4.296
acetamido: CC(=O)NC1CCN(C#N)C1, CC(=O)NC1[CH]CN(C#N)C1 + [H], 4.298
dimethylamino: CN(C)C1CCN(C#N)C1, CN(C)C1[CH]CN(C#N)C1 + [H], 4.300
trifluoromethyl: N#CN1CCC(C(F)(F)F)C1, N#CN1C[CH]C(C(F)(F)F)C1 + [H], 4.300
cyclopropyl: N#CN1CCC(C2CC2)C1, N#CN1C[CH]C(C2CC2)C1 + [H], 4.324
nitro: N#CN1CCC([N+](=O)[O-])C1, N#CN1C[CH]C([N+](=O)[O-])C1 + [H], 4.332
fluoro: N#CN1CCC(F)C1, N#CN1C[CH]C(F)C1 + [H], 4.340
acetoxy: CC(=O)OC1CCN(C#N)C1, CC(=O)OC1[CH]CN(C#N)C1 + [H], 4.343
ethynyl: C#CC1CCN(C#N)C1, C#CC1[CH]CN(C#N)C1 + [H], 4.343
methoxycarbonyl: COC(=O)C1CCN(C#N)C1, COC(=O)C1[CH]CN(C#N)C1 + [H], 4.353
methoxy: COC1CCN(C#N)C1, COC1[CH]CN(C#N)C1 + [H], 4.381

dimethylamino: CN(C)c1ccc2cccc(C(=O)O)c2c1, CN(C)c1ccc2[c]ccc(C(=O)O)c2c1 + [H], 4.888
amino: Nc1ccc2cccc(C(=O)O)c2c1, Nc1ccc2[c]ccc(C(=O)O)c2c1 + [H], 4.890
ethyl: CCc1ccc2cccc(C(=O)O)c2c1, CCc1ccc2[c]ccc(C(=O)O)c2c1 + [H], 4.895
cyclopropyl: O=C(O)c1cccc2ccc(C3CC3)cc12, O=C(O)c1cc[c]c2ccc(C3CC3)cc12 + [H], 4.896
aminomethyl: NCc1ccc2cccc(C(=O)O)c2c1, NCc1ccc2[c]ccc(C(=O)O)c2c1 + [H], 4.897
hydroxy: O=C(O)c1cccc2ccc(O)cc12, O=C(O)c1cc[c]c2ccc(O)cc12 + [H], 4.897
H: O=C(O)c1cccc2ccccc12 (1-carboxynaphthalene), O=C(O)c1cc[c]c2ccccc12 + [H], 4.899
methylthio: CSc1ccc2cccc(C(=O)O)c2c1, CSc1ccc2[c]ccc(C(=O)O)c2c1 + [H], 4.899
hydroxymethyl: O=C(O)c1cccc2ccc(CO)cc12, O=C(O)c1cc[c]c2ccc(CO)cc12 + [H], 4.902
acetoxy: CC(=O)Oc1ccc2cccc(C(=O)O)c2c1, CC(=O)Oc1ccc2[c]ccc(C(=O)O)c2c1 + [H], 4.904
chloro: O=C(O)c1cccc2ccc(Cl)cc12, O=C(O)c1cc[c]c2ccc(Cl)cc12 + [H], 4.906
bromo: O=C(O)c1cccc2ccc(Br)cc12, O=C(O)c1cc[c]c2ccc(Br)cc12 + [H], 4.908
methoxycarbonyl: COC(=O)c1ccc2cccc(C(=O)O)c2c1, COC(=O)c1ccc2[c]ccc(C(=O)O)c2c1 + [H], 4.908
acetyl: CC(=O)c1ccc2cccc(C(=O)O)c2c1, CC(=O)c1ccc2[c]ccc(C(=O)O)c2c1 + [H], 4.910
carboxy: O=C(O)c1ccc2cccc(C(=O)O)c2c1, O=C(O)c1ccc2[c]ccc(C(=O)O)c2c1 + [H], 4.910
formyl: O=Cc1ccc2cccc(C(=O)O)c2c1, O=Cc1ccc2[c]ccc(C(=O)O)c2c1 + [H], 4.912
trifluoromethyl: O=C(O)c1cccc2ccc(C(F)(F)F)cc12, O=C(O)c1cc[c]c2ccc(C(F)(F)F)cc12 + [H], 4.913
cyano: N#Cc1ccc2cccc(C(=O)O)c2c1, N#Cc1ccc2[c]ccc(C(=O)O)c2c1 + [H], 4.917
methylsulfonyl: CS(=O)(=O)c1ccc2cccc(C(=O)O)c2c1, CS(=O)(=O)c1ccc2[c]ccc(C(=O)O)c2c1 + [H], 4.917
nitro: O=C(O)c1cccc2ccc([N+](=O)[O-])cc12, O=C(O)c1cc[c]c2ccc([N+](=O)[O-])cc12 + [H], 4.919

**Hydration of the carbonyl group with O**

substituent: molecule, product, reaction enthalpy (eV)
nitro: O=C(C[N+](=O)[O-])c1cccc(F)c1, O=[N+]([O-])CC(O)(O)c1cccc(F)c1, -0.390
carboxy: O=C(O)CC(=O)c1cccc(F)c1, O=C(O)CC(O)(O)c1cccc(F)c1, -0.351
methylsulfonyl: CS(=O)(=O)CC(=O)c1cccc(F)c1, CS(=O)(=O)CC(O)(O)c1cccc(F)c1, -0.344
fluoro: O=C(CF)c1cccc(F)c1, OC(O)(CF)c1cccc(F)c1, -0.344
methoxycarbonyl: COC(=O)CC(=O)c1cccc(F)c1, COC(=O)CC(O)(O)c1cccc(F)c1, -0.343
amino: NCC(=O)c1cccc(F)c1, NCC(O)(O)c1cccc(F)c1, -0.329
chloro: O=C(CCl)c1cccc(F)c1, OC(O)(CCl)c1cccc(F)c1, -0.321
methoxy: COCC(=O)c1cccc(F)c1, COCC(O)(O)c1cccc(F)c1, -0.310
cyano: N#CCC(=O)c1cccc(F)c1, N#CCC(O)(O)c1cccc(F)c1, -0.299
bromo: O=C(CBr)c1cccc(F)c1, OC(O)(CBr)c1cccc(F)c1, -0.295
aminomethyl: NCCC(=O)c1cccc(F)c1, NCCC(O)(O)c1cccc(F)c1, -0.287
acetoxy: CC(=O)OCC(=O)c1cccc(F)c1, CC(=O)OCC(O)(O)c1cccc(F)c1, -0.280
acetamido: CC(=O)NCC(=O)c1cccc(F)c1, CC(=O)NCC(O)(O)c1cccc(F)c1, -0.260
phenyl: O=C(Cc1ccccc1)c1cccc(F)c1, OC(O)(Cc1ccccc1)c1cccc(F)c1, -0.237
hydroxy: O=C(CO)c1cccc(F)c1, OCC(O)(O)c1cccc(F)c1, -0.232
trifluoromethyl: O=C(CC(F)(F)F)c1cccc(F)c1, OC(O)(CC(F)(F)F)c1cccc(F)c1, -0.223
ethyl: CCCC(=O)c1cccc(F)c1, CCCC(O)(O)c1cccc(F)c1, -0.156
methyl: CCC(=O)c1cccc(F)c1, CCC(O)(O)c1cccc(F)c1, -0.155
isopropyl: CC(C)CC(=O)c1cccc(F)c1, CC(C)CC(O)(O)c1cccc(F)c1, -0.104
tert-butyl: CC(C)(C)CC(=O)c1cccc(F)c1, CC(C)(C)CC(O)(O)c1cccc(F)c1, -0.060